Bonds broken and formed (calculated, isolated molecules, 298.15 K, bond dissociation enthalpies in kJ/mol, ±1.8 kJ/mol):

C#CCCCc1ccc(C)cc1 + chlorine, ClCl -> hydrogen chloride, Cl + C#CCCC(Cl)c1ccc(C)cc1: ΔH -126 kJ/mol
  broken: H-C in C#CCCCc1ccc(C)cc1 372, Cl-Cl in chlorine, ClCl 242
  formed: H-Cl in hydrogen chloride, Cl 431, C-Cl in C#CCCC(Cl)c1ccc(C)cc1 309

(2-hydroxyethyl)acetylene, C#CCCO + methane, C -> CC#CCCO + hydrogen, [H][H]: ΔH 36 kJ/mol
  broken: C-H in (2-hydroxyethyl)acetylene, C#CCCO 557, C-H in methane, C 438
  formed: C-C in CC#CCCO 524, H-H in hydrogen, [H][H] 435

C#CCCOC + hydrogen peroxide, OO -> C#CCCOCO + water, O: ΔH -291 kJ/mol
  broken: C-H in C#CCCOC 404, O-O in hydrogen peroxide, OO 210
  formed: C-O in C#CCCOCO 409, H-O in water, O 496

C=C(C)CCBr + hydrogen, [H][H] -> isobutene, C=C(C)C + bromomethane, CBr: ΔH -38 kJ/mol
  broken: C-C in C=C(C)CCBr 320, H-H in hydrogen, [H][H] 435
  formed: C-H in isobutene, C=C(C)C 372, C-H in bromomethane, CBr 421